# Vibrations, calculated (isolated molecules, harmonic)

## Sc1cccc2ccc(Cl)cc12, C10H7ClS

Vibrational wavenumbers, cm⁻¹: 81, 139, 150, 188, 212, 290, 291, 346, 413, 421, 456, 505, 520, 542, 642, 647, 683, 760, 785, 840, 843, 863, 899, 917, 946, 976, 991, 1005, 1078, 1112, 1160, 1167, 1214, 1236, 1274, 1343, 1391, 1405, 1465, 1471, 1536, 1609, 1630, 1663, 2690, 3183, 3185, 3195, 3208, 3216, 3220
Zero-point energy: 3.719 eV
Entropy at 298.15 K (vibrations below 60 cm^-1 counted as 60): 413.1 J/(mol K)
Rotational constants (GHz): 1.131, 0.531, 0.362

## CP(C)C1=C[C@H](CC(=O)O)C1, C8H13O2P

Vibrational wavenumbers, cm⁻¹: 35, 39, 56, 83, 137, 152, 187, 197, 203, 251, 293, 326, 379, 436, 490, 493, 539, 635, 659, 686, 733, 813, 826, 840, 883, 886, 906, 919, 934, 966, 990, 1018, 1075, 1126, 1146, 1166, 1199, 1211, 1243, 1260, 1309, 1313, 1327, 1367, 1422, 1461, 1466, 1468, 1476, 1479, 1481, 1600, 1815, 3027, 3030, 3040, 3047, 3066, 3087, 3106, 3118, 3119, 3126, 3129, 3200, 3773
Zero-point energy: 5.348 eV
Entropy at 298.15 K (vibrations below 60 cm^-1 counted as 60): 475.1 J/(mol K)
Rotational constants (GHz): 2.097, 0.405, 0.387

## C#C/C=N/CC(N)=O, C5H6N2O

Vibrational wavenumbers, cm⁻¹: 54, 77, 122, 171, 268, 313, 378, 423, 442, 531, 564, 637, 665, 670, 692, 880, 944, 1002, 1053, 1077, 1123, 1240, 1335, 1378, 1405, 1467, 1608, 1675, 1775, 2169, 3031, 3057, 3087, 3461, 3595, 3741
Zero-point energy: 2.858 eV
Entropy at 298.15 K (vibrations below 60 cm^-1 counted as 60): 382.4 J/(mol K)
Rotational constants (GHz): 7.194, 0.865, 0.796

## CN(/C=C/Cl)C[N+](=O)[O-], C4H7ClN2O2

Vibrational wavenumbers, cm⁻¹: 33, 70, 137, 152, 172, 194, 236, 326, 359, 411, 509, 521, 564, 708, 768, 870, 876, 942, 950, 1050, 1116, 1153, 1222, 1267, 1328, 1344, 1376, 1398, 1407, 1463, 1485, 1492, 1533, 1622, 1688, 3039, 3095, 3115, 3136, 3165, 3197, 3221
Zero-point energy: 3.268 eV
Entropy at 298.15 K (vibrations below 60 cm^-1 counted as 60): 410.8 J/(mol K)
Rotational constants (GHz): 1.975, 0.811, 0.649

## CN(/C=C\Cl)C[N+](=O)[O-], C4H7ClN2O2

Vibrational wavenumbers, cm⁻¹: 39, 53, 102, 156, 171, 189, 283, 351, 409, 450, 521, 564, 676, 678, 731, 773, 874, 913, 933, 1032, 1098, 1154, 1214, 1233, 1327, 1346, 1384, 1394, 1408, 1460, 1488, 1499, 1529, 1619, 1695, 3026, 3109, 3111, 3142, 3165, 3182, 3246
Zero-point energy: 3.269 eV
Entropy at 298.15 K (vibrations below 60 cm^-1 counted as 60): 409.7 J/(mol K)
Rotational constants (GHz): 1.994, 0.910, 0.749